Computed bond lengths and angles (isolated molecules, atoms numbered as in the SMILES, hydrogens last):

CC[C@@H](C)[C@H]1CC[C@H](Sc2ccccc2Nc2ccncc2)CS1

bond: length (Å)
C1-C2: 1.522
C2-C3: 1.530
C3-C4: 1.526
C3-C5: 1.534
C5-C6: 1.524
C6-C7: 1.527
C7-C8: 1.522
C8-S9: 1.832
S9-C10: 1.771
C10:C11: 1.394
C11:C12: 1.387
C12:C13: 1.392
C13:C14: 1.386
C14:C15: 1.400
C15-N16: 1.389
N16-C17: 1.386
C17:C18: 1.396
C18:C19: 1.389
C19:N20: 1.334
N20:C21: 1.338
C21:C22: 1.383
C8-C23: 1.521
C23-S24: 1.806
S24-C5: 1.821
C15:C10: 1.409
C22:C17: 1.400

angle: value (degrees)
C1-C2-C3: 114.5
C2-C3-C4: 110.1
C2-C3-C5: 112.8
C4-C3-C5: 113.1
C3-C5-C6: 113.4
C3-C5-S24: 110.5
C6-C5-S24: 110.5
C5-C6-C7: 112.6
C6-C7-C8: 112.4
C7-C8-S9: 112.1
C7-C8-C23: 111.9
S9-C8-C23: 106.6
C8-S9-C10: 100.0
S9-C10-C11: 119.4

CSc1coc(Cl)n1

bond: length (Å)
C1-S2: 1.805
S2-C3: 1.740
C3:C4: 1.352
C4:O5: 1.374
O5:C6: 1.345
C6-Cl7: 1.689
C6:N8: 1.285
N8:C3: 1.400

angle: value (degrees)
C1-S2-C3: 98.8
S2-C3-C4: 127.9
S2-C3-N8: 123.0
C4-C3-N8: 109.0
C3-C4-O5: 108.1
C4-O5-C6: 103.4
O5-C6-Cl7: 116.5
O5-C6-N8: 116.3
Cl7-C6-N8: 127.2
C6-N8-C3: 103.3

CSC[C@@H](OC(C)=O)C(C)C

bond: length (Å)
C1-S2: 1.801
S2-C3: 1.802
C3-C4: 1.520
C4-O5: 1.438
O5-C6: 1.348
C6-C7: 1.498
C6=O8: 1.204
C4-C9: 1.527
C9-C10: 1.524
C9-C11: 1.524

angle: value (degrees)
C1-S2-C3: 100.4
S2-C3-C4: 114.8
C3-C4-O5: 108.0
C3-C4-C9: 113.6
O5-C4-C9: 108.4
C4-O5-C6: 117.4
O5-C6-C7: 110.4
O5-C6-O8: 124.4
C7-C6-O8: 125.2
C4-C9-C10: 110.0
C4-C9-C11: 113.1
C10-C9-C11: 110.7